Isomers (calculated, gas phase, 298.15 K)

**C10H18O2 (±2 kJ/mol)**

isomer                          enthalpy above the lowest of these (kJ/mol)
C=C[C@@H](O/C=C\CCO)C(C)C       253
COCC(=O)/C=C/CC(C)(C)C          197
CC(C)[C@@H]1CCC[C@H](C(=O)O)C1  0

**C13H19N3O2 (±1.2 kJ/mol)**

isomer                                      enthalpy above the lowest of these (kJ/mol)
O=C(N[C@@H]1CC[C@H]2CCN[C@@H]2CC1)c1cnco1   11
O=C(N[C@@H]1CC[C@@H]2CCN[C@H]2CC1)c1cnco1   6
O=C(N[C@@H]1CC[C@@H]2CCN[C@@H]2CC1)c1cnco1  3
O=C(N[C@@H]1CC[C@H]2CCN[C@H]2CC1)c1cnco1    0

**C13H18N2S (±1.1 kJ/mol)**

isomer                                   enthalpy above the lowest of these (kJ/mol)
CN(c1ccccc1)[C@@H]1C[C@H]2CCN[C@@H]2S1   45
CN(c1ccccc1)[C@@H]1C[C@@H]2CCN[C@H]2S1   40
CN(c1ccccc1)[C@@H]1C[C@@H]2CCN[C@@H]2S1  6
CN(c1ccccc1)[C@@H]1C[C@H]2CCN[C@H]2S1    0

**C5H5NO2S (±0.8 kJ/mol)**

isomer              enthalpy above the lowest of these (kJ/mol)
N#C/C(O)=C\C(=O)CS  39
N#C/C(O)=C/C(=O)CS  0